Bond dissociation enthalpy by substituent (computed, isolated molecules, 298.15 K, machine-learned potential, ±0.02 eV):

| substituent | molecule | product | bond dissociation enthalpy (eV) |
| --- | --- | --- | --- |
| bromo | Fc1cc(Br)no1 | Fc1[c]c(Br)no1 + [H] | 5.386 |
| methoxycarbonyl | COC(=O)c1cc(F)on1 | COC(=O)c1[c]c(F)on1 + [H] | 5.398 |
| hydroxymethyl | OCc1cc(F)on1 | OCc1[c]c(F)on1 + [H] | 5.352 |
| carboxy | O=C(O)c1cc(F)on1 | O=C(O)c1[c]c(F)on1 + [H] | 5.403 |
| methylsulfonyl | CS(=O)(=O)c1cc(F)on1 | CS(=O)(=O)c1[c]c(F)on1 + [H] | 5.424 |

| substituent | molecule | product | bond dissociation enthalpy (eV) |
| --- | --- | --- | --- |
| acetamido | CC(=O)NN1CCC(C=O)CC1=O | CC(=O)NN1[CH]CC(C=O)CC1=O + [H] | 4.052 |
| acetyl | CC(=O)N1CCC(C=O)CC1=O | CC(=O)N1[CH]CC(C=O)CC1=O + [H] | 4.057 |
| aminomethyl | NCN1CCC(C=O)CC1=O | NCN1[CH]CC(C=O)CC1=O + [H] | 3.913 |
| formyl | O=CC1CCN(C=O)C(=O)C1 | O=CC1C[CH]N(C=O)C(=O)C1 + [H] | 4.046 |
| mercapto | O=CC1CCN(S)C(=O)C1 | O=CC1C[CH]N(S)C(=O)C1 + [H] | 3.990 |

| substituent | molecule | product | bond dissociation enthalpy (eV) |
| --- | --- | --- | --- |
| acetamido | COCSCNC(C)=O | COCS[CH]NC(C)=O + [H] | 3.890 |
| ethyl | CCCSCOC | CC[CH]SCOC + [H] | 4.065 |
| nitro | COCSC[N+](=O)[O-] | COCS[CH][N+](=O)[O-] + [H] | 4.013 |
| tert-butyl | COCSCC(C)(C)C | COCS[CH]C(C)(C)C + [H] | 4.086 |
| ethynyl | C#CCSCOC | C#C[CH]SCOC + [H] | 3.671 |